Computed isomers (isolated molecules, 298.15 K):

**C12H20BN3O5 (±0.9 kcal/mol)**

isomer	relative enthalpy (kcal/mol)
CN[C@]1([C@H](CCc2nnco2)C(=O)O)CCC[C@H]1B(O)O	35.2
CC(=O)NCO[C@H]1C[C@@H](C#N)C[C@@H](N(B(O)O)C(C)=O)C1	0.0

**C8H12F3NS (±0.2 kcal/mol)**

isomer	relative enthalpy (kcal/mol)
C=C[C@H](S/C=C\C(F)(F)F)N(C)C	2.2
C=C[C@H](S/C=C/C(F)(F)F)N(C)C	0.0

**C8H11ClO2 (±0.2 kcal/mol)**

isomer	relative enthalpy (kcal/mol)
CC(=O)O/C(=C/CCl)C1CC1	0.3
CC(=O)O/C(=C\CCl)C1CC1	0.0

**C11H19OP (±0.2 kcal/mol)**

isomer	relative enthalpy (kcal/mol)
C=C[C@H](OC/C=C\P(C)C)C(=C)C	1.6
C=C[C@H](OC/C=C/P(C)C)C(=C)C	0.0

**C8H11BrO (±0.2 kcal/mol)**

isomer	relative enthalpy (kcal/mol)
O=C(/C=C\CC1CC1)CBr	2.2
O=C(/C=C/CC1CC1)CBr	0.0

**C6H12BrNO (±0.19 kcal/mol)**

isomer	relative enthalpy (kcal/mol)
OC[C@H]1CCC[C@@H](Br)N1	1.0
OC[C@H]1CCC[C@H](Br)N1	0.0

**C10H9F3 (±0.2 kcal/mol)**

isomer	relative enthalpy (kcal/mol)
FCc1cccc(/C=C\C(F)F)c1	2.0
FCc1cccc(/C=C/C(F)F)c1	0.0

**C13H14O3 (±0.3 kcal/mol)**

isomer	relative enthalpy (kcal/mol)
COC(=O)/C=C\C(=O)CCc1ccccc1	2.9
COC(=O)/C=C/C(=O)CCc1ccccc1	0.0